Computed bond dissociation enthalpy by substituent (isolated molecules, 298.15 K, ±0.5 kcal/mol):

substituent	molecule	product	bond dissociation enthalpy (kcal/mol)
4-methylphenyl	CC(=O)C1C=C(c2ccc(C)cc2)C1	CC(=O)[C]1C=C(c2ccc(C)cc2)C1 + [H]	79.6
cyano	CC(=O)C1C=C(C#N)C1	CC(=O)[C]1C=C(C#N)C1 + [H]	82.2
acetyl	CC(=O)C1=CC(C(C)=O)C1	CC(=O)[C]1C=C(C(C)=O)C1 + [H]	82.5
cyclopropyl	CC(=O)C1C=C(C2CC2)C1	CC(=O)[C]1C=C(C2CC2)C1 + [H]	82.5
H	CC(=O)C1C=CC1	CC(=O)[C]1C=CC1 + [H]	83.6
carboxymethyl	CC(=O)C1C=C(CC(=O)O)C1	CC(=O)[C]1C=C(CC(=O)O)C1 + [H]	83.8
2-oxopropyl	CC(=O)CC1=CC(C(C)=O)C1	CC(=O)CC1=C[C](C(C)=O)C1 + [H]	85.0
fluoro	CC(=O)C1C=C(F)C1	CC(=O)[C]1C=C(F)C1 + [H]	85.4

substituent	molecule	product	bond dissociation enthalpy (kcal/mol)
H	CCCOS(C)(=O)=O	[CH2]C + [CH2]OS(C)(=O)=O	90.5
methyl	CCCCOS(C)(=O)=O	[CH2]CC + [CH2]OS(C)(=O)=O	90.8
benzyl	CS(=O)(=O)OCCCCc1ccccc1	[CH2]OS(C)(=O)=O + [CH2]CCc1ccccc1	91.6
formyl	CS(=O)(=O)OCCCC=O	[CH2]OS(C)(=O)=O + [CH2]CC=O	92.2
phenyl	CS(=O)(=O)OCCCc1ccccc1	[CH2]OS(C)(=O)=O + [CH2]Cc1ccccc1	92.6
methoxy	COCCCOS(C)(=O)=O	[CH2]COC + [CH2]OS(C)(=O)=O	92.9
hydroxy	CS(=O)(=O)OCCCO	[CH2]OS(C)(=O)=O + [CH2]CO	93.9
acetamido	CC(=O)NCCCOS(C)(=O)=O	[CH2]CNC(C)=O + [CH2]OS(C)(=O)=O	95.3

substituent	molecule	product	bond dissociation enthalpy (kcal/mol)
vinyl	C=CCCCO	C=C[CH]CCO + [H]	86.0
isopropenyl	C=C(C)CCCO	C=C(C)[CH]CCO + [H]	86.5
dimethylamino	CN(C)CCCO	CN(C)[CH]CCO + [H]	93.2
amino	NCCCO	N[CH]CCO + [H]	93.7
carboxy	O=C(O)CCCO	O=C(O)[CH]CCO + [H]	94.1
methoxy	COCCCO	CO[CH]CCO + [H]	95.7
chloro	OCCCCl	OCC[CH]Cl + [H]	98.3
ethyl	CCCCCO	CC[CH]CCO + [H]	98.6
tert-butyl	CC(C)(C)CCCO	CC(C)(C)[CH]CCO + [H]	98.7
oxiranyl	OCCCC1CO1	OCC[CH]C1CO1 + [H]	98.7
isopropyl	CC(C)CCCO	CC(C)[CH]CCO + [H]	98.7
trifluoromethyl	OCCCC(F)(F)F	OCC[CH]C(F)(F)F + [H]	102.2